# Conformers, computed (gas phase, atoms numbered as in the SMILES, hydrogens last, ±0.4 kJ/mol)

## Cc1ccc(CC=C=CP(C)C)cc1

conformer	shape	energy above the lowest (kJ/mol)
1	C4-C5-C6-C7 79°; C5-C6-C7-C8 -9°; C8-C9-P10-C11 -108°	0.00
2	C4-C5-C6-C7 98°; C5-C6-C7-C8 8°; C8-C9-P10-C11 7°	0.17
3	C4-C5-C6-C7 -87°; C5-C6-C7-C8 -106°; C8-C9-P10-C11 18°	5.53
4	C4-C5-C6-C7 -91°; C5-C6-C7-C8 -108°; C8-C9-P10-C11 120°	5.54

## Cc1ccc(CC=C=C[N+](=O)[O-])cc1

conformer	shape	energy above the lowest (kJ/mol)
1	C4-C5-C6-C7 109°; C5-C6-C7-C8 -2°; C8-C9-N10-O11 -179°	0.00
2	C4-C5-C6-C7 -73°; C5-C6-C7-C8 -1°; C8-C9-N10-O11 2°	0.06
3	C4-C5-C6-C7 -126°; C5-C6-C7-C8 -112°; C8-C9-N10-O11 177°	0.89
4	C4-C5-C6-C7 -126°; C5-C6-C7-C8 -112°; C8-C9-N10-O11 176°	0.97

## ClC=C=CCOc1ccccc1

conformer	shape	energy above the lowest (kJ/mol)
1	C3-C4-C5-O6 129°; C4-C5-O6-C7 -75°; C5-O6-C7-C8 175°	0.00
2	C3-C4-C5-O6 -128°; C4-C5-O6-C7 -180°; C5-O6-C7-C8 -1°	0.47
3	C3-C4-C5-O6 0°; C4-C5-O6-C7 -77°; C5-O6-C7-C8 0°	0.97
4	C3-C4-C5-O6 -131°; C4-C5-O6-C7 -179°; C5-O6-C7-C8 -1°	1.36

## ClCC=C=CCCc1ccccc1

conformer	shape	energy above the lowest (kJ/mol)
1	Cl1-C2-C3-C4 -122°; C4-C5-C6-C7 -105°; C5-C6-C7-C8 59°; C6-C7-C8-C9 66°	0.00
2	Cl1-C2-C3-C4 -131°; C4-C5-C6-C7 -15°; C5-C6-C7-C8 -67°; C6-C7-C8-C9 -62°	1.90
3	Cl1-C2-C3-C4 115°; C4-C5-C6-C7 -7°; C5-C6-C7-C8 -61°; C6-C7-C8-C9 -33°	3.84
4	Cl1-C2-C3-C4 -116°; C4-C5-C6-C7 -112°; C5-C6-C7-C8 -178°; C6-C7-C8-C9 96°	8.31
5	Cl1-C2-C3-C4 -118°; C4-C5-C6-C7 -115°; C5-C6-C7-C8 -178°; C6-C7-C8-C9 95°	8.86

## ClCC=C=CCOc1ccccc1

conformer	shape	energy above the lowest (kJ/mol)
1	Cl1-C2-C3-C4 -113°; C4-C5-C6-O7 -115°; C5-C6-O7-C8 72°; C6-O7-C8-C9 12°	0.00
2	Cl1-C2-C3-C4 -117°; C4-C5-C6-O7 -125°; C5-C6-O7-C8 76°; C6-O7-C8-C9 -177°	7.73
3	Cl1-C2-C3-C4 118°; C4-C5-C6-O7 123°; C5-C6-O7-C8 179°; C6-O7-C8-C9 0°	7.75
4	Cl1-C2-C3-C4 116°; C4-C5-C6-O7 -127°; C5-C6-O7-C8 -177°; C6-O7-C8-C9 177°	7.91
5	Cl1-C2-C3-C4 -120°; C4-C5-C6-O7 124°; C5-C6-O7-C8 176°; C6-O7-C8-C9 4°	8.08

## ClCC=C=Cc1ccco1

conformer	shape	energy above the lowest (kJ/mol)
1	Cl1-C2-C3-C4 119°; C4-C5-C6-C7 179°	0.00
2	Cl1-C2-C3-C4 117°; C4-C5-C6-C7 3°	1.69
3	Cl1-C2-C3-C4 -118°; C4-C5-C6-C7 -1°	2.56

17
ClCC=C=Cc1ccco1 conformer 1, 0.00 kJ/mol
Cl -0.765 -4.532 -1.505
C -0.997 -3.105 -0.443
C 0.305 -2.418 -0.192
C 0.524 -1.181 -0.552
C 0.723 0.064 -0.921
C 0.427 1.223 -0.105
C 0.589 2.555 -0.338
C 0.121 3.227 0.834
C -0.287 2.253 1.683
O -0.109 1.024 1.129
H -1.429 -3.487 0.477
H -1.703 -2.447 -0.938
H 1.078 -2.986 0.313
H 1.141 0.267 -1.899
H 0.993 2.995 -1.233
H 0.094 4.285 1.018
H -0.707 2.264 2.671

17
ClCC=C=Cc1ccco1 conformer 2, 1.69 kJ/mol
Cl -3.054 2.417 1.196
C -2.293 2.328 -0.427
C -0.805 2.297 -0.303
C -0.088 1.281 -0.704
C 0.616 0.244 -1.096
C 0.939 -0.883 -0.241
C 0.623 -1.227 1.038
C 1.265 -2.478 1.284
C 1.920 -2.799 0.141
O 1.733 -1.839 -0.803
H -2.670 1.433 -0.910
H -2.632 3.210 -0.962
H -0.326 3.160 0.147
H 0.993 0.203 -2.110
H 0.006 -0.656 1.710
H 1.242 -3.059 2.189
H 2.531 -3.631 -0.151

17
ClCC=C=Cc1ccco1 conformer 3, 2.56 kJ/mol
Cl -1.990 -3.971 -1.888
C -1.985 -2.423 -0.980
C -1.075 -1.435 -1.634
C -0.024 -0.943 -1.033
C 1.027 -0.452 -0.419
C 1.010 0.746 0.398
C 0.052 1.650 0.746
C 0.693 2.611 1.585
C 1.988 2.221 1.684
O 2.202 1.086 0.967
H -3.014 -2.078 -0.978
H -1.666 -2.646 0.032
H -1.316 -1.134 -2.647
H 1.983 -0.953 -0.516
H -0.978 1.627 0.437
H 0.252 3.473 2.050
H 2.843 2.619 2.198